**Conformers, calculated (isolated molecules, atoms numbered as in the SMILES, hydrogens last, ±0.4 kJ/mol)**

O=C(OCCCO)OCc1ccc([N+](=O)[O-])cc1:

conformer	shape	relative energy (kJ/mol)
1	O1-C2-O3-C4 -5°; C2-O3-C4-C5 -75°; O3-C4-C5-C6 -42°; C4-C5-C6-O7 -51°; C5-C6-O7-H25 79°	0.00
2	O1-C2-O3-C4 2°; C2-O3-C4-C5 82°; O3-C4-C5-C6 50°; C4-C5-C6-O7 55°; C5-C6-O7-H25 -85°	0.38
3	O1-C2-O3-C4 -1°; C2-O3-C4-C5 -81°; O3-C4-C5-C6 179°; C4-C5-C6-O7 -59°; C5-C6-O7-H25 -58°	1.71
4	O1-C2-O3-C4 -2°; C2-O3-C4-C5 178°; O3-C4-C5-C6 -66°; C4-C5-C6-O7 -177°; C5-C6-O7-H25 -175°	2.06
5	O1-C2-O3-C4 -1°; C2-O3-C4-C5 180°; O3-C4-C5-C6 65°; C4-C5-C6-O7 62°; C5-C6-O7-H25 -176°	2.62

O=C(OCCCO)OCc1ccccc1:

conformer	shape	relative energy (kJ/mol)
1	O1-C2-O3-C4 1°; C2-O3-C4-C5 -96°; O3-C4-C5-C6 65°; C4-C5-C6-O7 59°; C5-C6-O7-H22 -79°; hydrogen bond O7-H···O1 1.98 Å	0.00
2	O1-C2-O3-C4 -1°; C2-O3-C4-C5 -180°; O3-C4-C5-C6 64°; C4-C5-C6-O7 62°; C5-C6-O7-H22 -173°	11.91
3	O1-C2-O3-C4 -1°; C2-O3-C4-C5 177°; O3-C4-C5-C6 -59°; C4-C5-C6-O7 -59°; C5-C6-O7-H22 86°	13.53
4	O1-C2-O3-C4 -6°; C2-O3-C4-C5 -83°; O3-C4-C5-C6 -59°; C4-C5-C6-O7 73°; C5-C6-O7-H22 -59°	14.41
5	O1-C2-O3-C4 2°; C2-O3-C4-C5 82°; O3-C4-C5-C6 62°; C4-C5-C6-O7 63°; C5-C6-O7-H22 -172°	15.10

O=C(OCCCO)OCc1cccs1:

conformer	shape	relative energy (kJ/mol)
1	O1-C2-O3-C4 2°; C2-O3-C4-C5 -96°; O3-C4-C5-C6 66°; C4-C5-C6-O7 59°; C5-C6-O7-H21 -80°; hydrogen bond O7-H···O1 1.99 Å	0.00
2	O1-C2-O3-C4 4°; C2-O3-C4-C5 83°; O3-C4-C5-C6 60°; C4-C5-C6-O7 -72°; C5-C6-O7-H21 57°	7.11
3	O1-C2-O3-C4 1°; C2-O3-C4-C5 -174°; O3-C4-C5-C6 -55°; C4-C5-C6-O7 -56°; C5-C6-O7-H21 85°	9.86
4	O1-C2-O3-C4 -2°; C2-O3-C4-C5 177°; O3-C4-C5-C6 179°; C4-C5-C6-O7 -63°; C5-C6-O7-H21 180°	10.94
5	O1-C2-O3-C4 -3°; C2-O3-C4-C5 -96°; O3-C4-C5-C6 67°; C4-C5-C6-O7 175°; C5-C6-O7-H21 69°	11.40

O=C(OCCCO)OCc1ccncc1:

conformer	shape	relative energy (kJ/mol)
1	O1-C2-O3-C4 0°; C2-O3-C4-C5 -96°; O3-C4-C5-C6 65°; C4-C5-C6-O7 60°; C5-C6-O7-H22 -79°; hydrogen bond O7-H···O1 2.01 Å	0.00
2	O1-C2-O3-C4 -5°; C2-O3-C4-C5 -83°; O3-C4-C5-C6 -59°; C4-C5-C6-O7 73°; C5-C6-O7-H22 -59°	10.33
3	O1-C2-O3-C4 -2°; C2-O3-C4-C5 -82°; O3-C4-C5-C6 -64°; C4-C5-C6-O7 -61°; C5-C6-O7-H22 -70°	12.33
4	O1-C2-O3-C4 0°; C2-O3-C4-C5 178°; O3-C4-C5-C6 -59°; C4-C5-C6-O7 -60°; C5-C6-O7-H22 90°	13.12
5	O1-C2-O3-C4 1°; C2-O3-C4-C5 83°; O3-C4-C5-C6 64°; C4-C5-C6-O7 62°; C5-C6-O7-H22 71°	13.35

O=C(OCCCl)OCC(F)(F)F:

conformer	shape	relative energy (kJ/mol)
1	O1-C2-O3-C4 0°; C2-O3-C4-C5 -82°; O3-C4-C5-Cl6 -177°; O1-C2-O7-C8 4°; C2-O7-C8-C9 100°	0.00
2	O1-C2-O3-C4 1°; C2-O3-C4-C5 -81°; O3-C4-C5-Cl6 -175°; O1-C2-O7-C8 -4°; C2-O7-C8-C9 -101°	0.78
3	O1-C2-O3-C4 -1°; C2-O3-C4-C5 81°; O3-C4-C5-Cl6 176°; O1-C2-O7-C8 0°; C2-O7-C8-C9 -180°	1.13
4	O1-C2-O3-C4 0°; C2-O3-C4-C5 78°; O3-C4-C5-Cl6 63°; O1-C2-O7-C8 0°; C2-O7-C8-C9 178°	2.03
5	O1-C2-O3-C4 0°; C2-O3-C4-C5 -180°; O3-C4-C5-Cl6 -180°; O1-C2-O7-C8 0°; C2-O7-C8-C9 -180°	2.56

O=C(OCCCl)OCC(F)F:

conformer	shape	relative energy (kJ/mol)
1	O1-C2-O3-C4 0°; C2-O3-C4-C5 -77°; O3-C4-C5-Cl6 -63°; O1-C2-O7-C8 2°; C2-O7-C8-C9 -79°	0.00
2	O1-C2-O3-C4 0°; C2-O3-C4-C5 79°; O3-C4-C5-Cl6 63°; O1-C2-O7-C8 3°; C2-O7-C8-C9 -80°	0.58
3	O1-C2-O3-C4 -1°; C2-O3-C4-C5 179°; O3-C4-C5-Cl6 180°; O1-C2-O7-C8 -2°; C2-O7-C8-C9 79°	0.74
4	O1-C2-O3-C4 1°; C2-O3-C4-C5 -80°; O3-C4-C5-Cl6 -175°; O1-C2-O7-C8 0°; C2-O7-C8-C9 -176°	1.19
5	O1-C2-O3-C4 0°; C2-O3-C4-C5 173°; O3-C4-C5-Cl6 -69°; O1-C2-O7-C8 -2°; C2-O7-C8-C9 79°	1.24